Computed isomers (gas phase, 298.15 K, from a machine-learned potential, ±0.8 kcal/mol)

C12H15N

| isomer | ΔH relative to the lowest isomer listed (kcal/mol) |
| --- | --- |
| C#Cc1cccc(CCN(C)C)c1 | 50.2 |
| CC(C)CCc1cccc(C#N)c1 | 0.0 |
| C=CC/C=C/c1cccc(CN)c1 | 27.8 |
| C=CCc1cccc(/C=C/CN)c1 | 27.4 |
| C=C/C=C/c1cccc(N(C)C)c1 | 31.2 |

C13H15BrN6OS

| isomer | ΔH relative to the lowest isomer listed (kcal/mol) |
| --- | --- |
| CCc1nc(C#Cc2nc(S)nnc2OCCNC)[nH]c1Br | 43.0 |
| O=C(CN(c1cccnn1)[C@H]1C[C@H](Br)SCN1)c1cnc[nH]1 | 0.0 |